## Computed conformers (isolated molecules, atoms numbered as in the SMILES, hydrogens last, from a machine-learned potential, ±0.004 eV)

### CC(C)[C@H]1C[C@H]2CCC[C@H]2[C@@H](N)C1

| conformer | shape | relative energy (eV) |
| --- | --- | --- |
| 1 | C1-C2-C4-C5 168°; C10-C11-N12-H33 -177°; C2 on C4 equatorial; C7 on C6 equatorial; C9 on C10 axial; N12 on C11 equatorial | 0.000 |
| 2 | C1-C2-C4-C5 -57°; C10-C11-N12-H33 -177°; C2 on C4 equatorial; C7 on C6 equatorial; C9 on C10 axial; N12 on C11 equatorial | 0.002 |
| 3 | C1-C2-C4-C5 58°; C10-C11-N12-H33 -58°; C2 on C4 equatorial; C7 on C6 equatorial; C9 on C10 axial; N12 on C11 equatorial | 0.012 |
| 4 | C1-C2-C4-C5 176°; C10-C11-N12-H33 176° | 0.192 |
| 5 | C1-C2-C4-C5 -50°; C10-C11-N12-H33 178° | 0.194 |

### CC(C)[C@H]1C[C@H]2CCC[C@@H]2[C@H](N)C1

| conformer | shape | relative energy (eV) |
| --- | --- | --- |
| 1 | C1-C2-C4-C5 67°; C10-C11-N12-H33 68°; C2 on C4 equatorial; C7 on C6 equatorial; C9 on C10 equatorial; N12 on C11 axial | 0.000 |
| 2 | C1-C2-C4-C5 167°; C10-C11-N12-H33 68°; C2 on C4 equatorial; C7 on C6 equatorial; C9 on C10 equatorial; N12 on C11 axial | 0.001 |
| 3 | C1-C2-C4-C5 -171°; C10-C11-N12-H33 71° | 0.285 |
| 4 | C1-C2-C4-C5 -171°; C10-C11-N12-H33 178° | 0.337 |
| 5 | C1-C2-C4-C5 68°; C10-C11-N12-H33 178° | 0.337 |

### CC(C)[C@H]1C[C@H]2CCC[C@@H]2[C@@H](N)C1

| conformer | shape | relative energy (eV) |
| --- | --- | --- |
| 1 | C1-C2-C4-C5 -60°; C10-C11-N12-H33 -63°; C2 on C4 equatorial; C7 on C6 equatorial; C9 on C10 equatorial; N12 on C11 equatorial | 0.000 |
| 2 | C1-C2-C4-C5 167°; C10-C11-N12-H33 -63°; C2 on C4 equatorial; C7 on C6 equatorial; C9 on C10 equatorial; N12 on C11 equatorial | 0.001 |
| 3 | C1-C2-C4-C5 69°; C10-C11-N12-H33 179°; C2 on C4 equatorial; C7 on C6 equatorial; C9 on C10 equatorial; N12 on C11 equatorial | 0.021 |
| 4 | C1-C2-C4-C5 -175°; C10-C11-N12-H33 -54° | 0.338 |

### CO[C@](O)(F)Cc1ccco1

| conformer | shape | relative energy (eV) |
| --- | --- | --- |
| 1 | C1-O2-C3-O4 51°; O2-C3-O4-H15 168°; O2-C3-C6-C7 174°; C3-C6-C7-C8 -120° | 0.000 |
| 2 | C1-O2-C3-O4 53°; O2-C3-O4-H15 175°; O2-C3-C6-C7 -178°; C3-C6-C7-C8 85° | 0.022 |
| 3 | C1-O2-C3-O4 54°; O2-C3-O4-H15 83°; O2-C3-C6-C7 -62°; C3-C6-C7-C8 116° | 0.039 |
| 4 | C1-O2-C3-O4 52°; O2-C3-O4-H15 82°; O2-C3-C6-C7 -63°; C3-C6-C7-C8 118° | 0.039 |
| 5 | C1-O2-C3-O4 177°; O2-C3-O4-H15 -35°; O2-C3-C6-C7 -54°; C3-C6-C7-C8 -87° | 0.047 |

### C=CCN/C=C/CCl

| conformer | shape | relative energy (eV) |
| --- | --- | --- |
| 1 | C1-C2-C3-N4 -120°; C2-C3-N4-C5 -178°; C3-N4-C5-C6 11°; C5-C6-C7-Cl8 -108° | 0.000 |
| 2 | C1-C2-C3-N4 -1°; C2-C3-N4-C5 -73°; C3-N4-C5-C6 -8°; C5-C6-C7-Cl8 -110° | 0.021 |
| 3 | C1-C2-C3-N4 12°; C2-C3-N4-C5 -178°; C3-N4-C5-C6 12°; C5-C6-C7-Cl8 -107° | 0.023 |
| 4 | C1-C2-C3-N4 -126°; C2-C3-N4-C5 -72°; C3-N4-C5-C6 -15°; C5-C6-C7-Cl8 -111° | 0.023 |
| 5 | C1-C2-C3-N4 -2°; C2-C3-N4-C5 -75°; C3-N4-C5-C6 -5°; C5-C6-C7-Cl8 107° | 0.024 |

### COc1ccc(/C(C)=C/CC(=O)O)cc1

| conformer | shape | relative energy (eV) |
| --- | --- | --- |
| 1 | C1-O2-C3-C4 179°; C5-C6-C7-C8 30°; C7-C9-C10-C11 147°; C9-C10-C11-O12 7°; C10-C11-O13-H27 -179° | 0.000 |
| 2 | C1-O2-C3-C4 0°; C5-C6-C7-C8 29°; C7-C9-C10-C11 138°; C9-C10-C11-O12 8°; C10-C11-O13-H27 -179° | 0.001 |
| 3 | C1-O2-C3-C4 179°; C5-C6-C7-C8 -150°; C7-C9-C10-C11 -82°; C9-C10-C11-O12 102°; C10-C11-O13-H27 177° | 0.006 |
| 4 | C1-O2-C3-C4 -179°; C5-C6-C7-C8 -31°; C7-C9-C10-C11 85°; C9-C10-C11-O12 -103°; C10-C11-O13-H27 -177° | 0.010 |